Enthalpies of isomers of C10H12O2 (computed, gas phase, 298.15 K, ±0.9 kJ/mol):

isomer: relative enthalpy (kJ/mol)
CC(=O)C/C=C/C=C/C=C/C=O: 0
CC(=O)C/C=C/C=C\C=C\C=O: 7
CC(=O)C/C=C/C=C/C=C\C=O: 11
CC(=O)C/C=C/C=C\C=C/C=O: 22